# Calculated bond dissociation enthalpy by substituent (gas phase, 298.15 K, machine-learned potential, ±0.5 kcal/mol)

substituent: molecule | product | bond dissociation enthalpy (kcal/mol)
- 4-chlorophenyl: CCN(C(=O)O)c1ccc(Cl)cc1 | CC[N]c1ccc(Cl)cc1 + O=[C]O | 84.7
- 4-methylphenyl: CCN(C(=O)O)c1ccc(C)cc1 | CC[N]c1ccc(C)cc1 + O=[C]O | 84.8
- 4-fluorophenyl: CCN(C(=O)O)c1ccc(F)cc1 | CC[N]c1ccc(F)cc1 + O=[C]O | 84.9
- tert-butyl: CCN(C(=O)O)C(C)(C)C | CC[N]C(C)(C)C + O=[C]O | 93.2
- 2-hydroxyethyl: CCN(CCO)C(=O)O | CC[N]CCO + O=[C]O | 95.9
- H: CCNC(=O)O | CC[NH] + O=[C]O | 101.6
- carboxy: CCN(C(=O)O)C(=O)O | CC[N]C(=O)O + O=[C]O | 102.5

- aminomethyl: C#CCOC(=O)NCCN | C#C[CH2] + NCCNC([O])=O | 73.2
- ethyl: C#CCOC(=O)NCCC | C#C[CH2] + CCCNC([O])=O | 74.3
- tert-butyl: C#CCOC(=O)NCC(C)(C)C | C#C[CH2] + CC(C)(C)CNC([O])=O | 74.3
- isopropyl: C#CCOC(=O)NCC(C)C | C#C[CH2] + CC(C)CNC([O])=O | 74.4
- cyclopropyl: C#CCOC(=O)NCC1CC1 | C#C[CH2] + [O]C(=O)NCC1CC1 | 74.4
- H: C#CCOC(=O)NC | C#C[CH2] + CNC([O])=O | 74.5
- dimethylamino: C#CCOC(=O)NCN(C)C | C#C[CH2] + CN(C)CNC([O])=O | 74.5
- methyl: C#CCOC(=O)NCC | C#C[CH2] + CCNC([O])=O | 74.5
- benzyl: C#CCOC(=O)NCCc1ccccc1 | C#C[CH2] + [O]C(=O)NCCc1ccccc1 | 74.5
- vinyl: C#CCOC(=O)NCC=C | C#C[CH2] + C=CCNC([O])=O | 74.6
- phenyl: C#CCOC(=O)NCc1ccccc1 | C#C[CH2] + [O]C(=O)NCc1ccccc1 | 74.7
- acetyl: C#CCOC(=O)NCC(C)=O | C#C[CH2] + CC(=O)CNC([O])=O | 74.7
- hydroxymethyl: C#CCOC(=O)NCCO | C#C[CH2] + [O]C(=O)NCCO | 74.7
- methoxy: C#CCOC(=O)NCOC | C#C[CH2] + COCNC([O])=O | 74.8
- methoxycarbonyl: C#CCOC(=O)NCC(=O)OC | C#C[CH2] + COC(=O)CNC([O])=O | 74.9
- amino: C#CCOC(=O)NCN | C#C[CH2] + NCNC([O])=O | 74.9
- methylthio: C#CCOC(=O)NCSC | C#C[CH2] + CSCNC([O])=O | 75.0
- formyl: C#CCOC(=O)NCC=O | C#C[CH2] + [O]C(=O)NCC=O | 75.0
- ethynyl: C#CCNC(=O)OCC#C | C#CCNC([O])=O + C#C[CH2] | 75.0
- carboxy: C#CCOC(=O)NCC(=O)O | C#C[CH2] + [O]C(=O)NCC(=O)O | 75.1
- acetoxy: C#CCOC(=O)NCOC(C)=O | C#C[CH2] + CC(=O)OCNC([O])=O | 75.2
- carbamoyl: C#CCOC(=O)NCC(N)=O | C#C[CH2] + NC(=O)CNC([O])=O | 75.3
- acetamido: C#CCOC(=O)NCNC(C)=O | C#C[CH2] + CC(=O)NCNC([O])=O | 75.4
- mercapto: C#CCOC(=O)NCS | C#C[CH2] + [O]C(=O)NCS | 75.7
- fluoro: C#CCOC(=O)NCF | C#C[CH2] + [O]C(=O)NCF | 75.8
- hydroxy: C#CCOC(=O)NCO | C#C[CH2] + [O]C(=O)NCO | 75.8
- trifluoromethyl: C#CCOC(=O)NCC(F)(F)F | C#C[CH2] + [O]C(=O)NCC(F)(F)F | 75.9
- chloro: C#CCOC(=O)NCCl | C#C[CH2] + [O]C(=O)NCCl | 76.0
- bromo: C#CCOC(=O)NCBr | C#C[CH2] + [O]C(=O)NCBr | 76.2
- cyano: C#CCOC(=O)NCC#N | C#C[CH2] + N#CCNC([O])=O | 76.4
- methylsulfonyl: C#CCOC(=O)NCS(C)(=O)=O | C#C[CH2] + CS(=O)(=O)CNC([O])=O | 76.8
- nitro: C#CCOC(=O)NC[N+](=O)[O-] | C#C[CH2] + [O]C(=O)NC[N+](=O)[O-] | 77.1

- methylthio: CSC(O)C(=O)OCCc1ccccc1 | CSC(O)C([O])=O + [CH2]Cc1ccccc1 | 87.4
- aminomethyl: NCC(O)C(=O)OCCc1ccccc1 | NCC(O)C([O])=O + [CH2]Cc1ccccc1 | 92.1
- acetamido: CC(=O)NC(O)C(=O)OCCc1ccccc1 | CC(=O)NC(O)C([O])=O + [CH2]Cc1ccccc1 | 92.9
- acetoxy: CC(=O)OC(O)C(=O)OCCc1ccccc1 | CC(=O)OC(O)C([O])=O + [CH2]Cc1ccccc1 | 93.0
- methyl: CC(O)C(=O)OCCc1ccccc1 | CC(O)C([O])=O + [CH2]Cc1ccccc1 | 93.1
- carbamoyl: NC(=O)C(O)C(=O)OCCc1ccccc1 | NC(=O)C(O)C([O])=O + [CH2]Cc1ccccc1 | 93.2
- methoxycarbonyl: COC(=O)C(O)C(=O)OCCc1ccccc1 | COC(=O)C(O)C([O])=O + [CH2]Cc1ccccc1 | 93.5
- acetyl: CC(=O)C(O)C(=O)OCCc1ccccc1 | CC(=O)C(O)C([O])=O + [CH2]Cc1ccccc1 | 93.6
- formyl: O=CC(O)C(=O)OCCc1ccccc1 | [O]C(=O)C(O)C=O + [CH2]Cc1ccccc1 | 93.7
- H: O=C(CO)OCCc1ccccc1 | [O]C(=O)CO + [CH2]Cc1ccccc1 | 93.7
- vinyl: C=CC(O)C(=O)OCCc1ccccc1 | C=CC(O)C([O])=O + [CH2]Cc1ccccc1 | 93.7
- hydroxymethyl: O=C(OCCc1ccccc1)C(O)CO | [O]C(=O)C(O)CO + [CH2]Cc1ccccc1 | 94.0
- ethyl: CCC(O)C(=O)OCCc1ccccc1 | CCC(O)C([O])=O + [CH2]Cc1ccccc1 | 94.1
- isopropyl: CC(C)C(O)C(=O)OCCc1ccccc1 | CC(C)C(O)C([O])=O + [CH2]Cc1ccccc1 | 94.1
- carboxy: O=C(O)C(O)C(=O)OCCc1ccccc1 | [O]C(=O)C(O)C(=O)O + [CH2]Cc1ccccc1 | 94.5
- trifluoromethyl: O=C(OCCc1ccccc1)C(O)C(F)(F)F | [O]C(=O)C(O)C(F)(F)F + [CH2]Cc1ccccc1 | 95.2
- methylsulfonyl: CS(=O)(=O)C(O)C(=O)OCCc1ccccc1 | CS(=O)(=O)C(O)C([O])=O + [CH2]Cc1ccccc1 | 96.6
- cyano: N#CC(O)C(=O)OCCc1ccccc1 | N#CC(O)C([O])=O + [CH2]Cc1ccccc1 | 97.0
- nitro: O=C(OCCc1ccccc1)C(O)[N+](=O)[O-] | [O]C(=O)C(O)[N+](=O)[O-] + [CH2]Cc1ccccc1 | 97.5